Distorted molecules: calculated positions (Å) and forces (kcal/mol/Å, ±0.2); atoms in the order of the SMILES, hydrogens last

COC(CP(C)C)(NC(C)=O)OC:

Energy above the relaxed shape: 43.6 kcal/mol

atom,x (Å),y (Å),z (Å),Fx (kcal/mol/Å),Fy (kcal/mol/Å),Fz (kcal/mol/Å)
C1,2.342,0.707,1.628,75.6,2.4,-23.7
O2,1.456,-0.286,1.374,-59.1,-7.6,-18.4
C3,0.174,0.260,0.840,31.0,-55.9,96.9
C4,0.348,1.008,-0.392,-18.3,93.4,-10.5
P5,1.410,0.326,-1.724,-16.3,-1.0,1.9
C6,1.287,1.747,-2.890,-56.9,49.2,72.2
C7,0.125,-0.725,-2.472,8.8,25.9,-108.2
N8,-0.520,-0.973,0.779,-65.1,-8.4,-54.7
C9,-1.803,-1.073,0.146,69.0,-16.3,64.9
C10,-2.276,-2.448,0.064,-39.7,-84.0,8.4
O11,-2.486,-0.140,-0.119,-19.6,39.7,-21.8
O12,-0.418,1.055,1.845,13.0,44.7,-25.7
C13,-0.807,0.497,3.068,-20.1,-72.5,-33.7
H14,3.156,0.212,2.212,-11.2,17.7,-7.8
H15,2.788,1.064,0.644,-4.2,-3.1,26.5
H16,1.934,1.543,2.144,-8.9,14.7,14.4
H17,-0.717,1.333,-0.662,32.7,-14.4,-6.1
H18,0.831,2.040,-0.135,-16.1,-39.8,-3.0
H19,1.677,1.438,-3.764,26.1,-24.7,-74.5
H20,0.177,2.122,-3.035,51.5,-15.0,6.9
H21,1.955,2.574,-2.537,-18.5,-12.2,-3.2
H22,0.492,-1.003,-3.599,-15.9,13.3,58.4
H23,-0.861,-0.232,-2.649,16.6,-4.0,10.2
H24,-0.004,-1.637,-2.012,-5.7,-44.1,27.9
H25,-0.069,-1.832,1.025,9.4,3.2,-0.7
H26,-1.618,-3.327,0.510,-29.0,48.7,-18.3
H27,-2.464,-2.688,-0.990,7.1,-0.1,2.3
H28,-3.354,-2.514,0.489,44.6,3.7,-7.7
H29,-1.077,1.228,3.783,-7.3,22.6,4.7
H30,-1.655,-0.230,2.836,14.2,24.8,16.8
H31,-0.037,-0.140,3.476,12.3,-0.8,5.6

C=C(C)CC(=S)OCC1CCC1:

Energy above the relaxed shape: 68.3 kcal/mol

atom,x (Å),y (Å),z (Å),Fx (kcal/mol/Å),Fy (kcal/mol/Å),Fz (kcal/mol/Å)
C1,0.234,2.928,1.153,-55.9,-96.0,62.4
C2,-1.092,2.589,0.985,67.7,-17.1,12.6
C3,-1.949,3.347,0.052,-1.4,43.1,105.8
C4,-1.655,1.357,1.717,-11.5,-8.7,-55.7
C5,-1.822,0.126,0.692,116.4,61.6,78.5
S6,-3.095,-0.191,-0.117,-70.5,-22.1,-42.5
O7,-0.573,-0.422,0.629,-37.9,-41.2,-33.8
C8,-0.524,-1.593,-0.362,40.5,125.6,-60.4
C9,0.922,-2.043,-0.350,-109.8,-29.7,97.9
C10,1.326,-3.059,-1.349,27.5,-97.0,21.2
C11,2.674,-2.349,-1.279,119.7,-50.0,-47.8
C12,2.043,-1.169,-0.604,52.9,88.5,-46.1
H13,0.921,2.382,1.850,-25.9,2.0,-10.9
H14,0.748,3.682,0.762,29.3,75.8,-50.2
H15,-2.740,3.731,0.735,-1.3,-1.9,-12.8
H16,-2.424,2.774,-0.617,-32.5,-43.0,-67.8
H17,-1.445,4.227,-0.236,12.4,15.3,-26.5
H18,-1.044,1.095,2.542,17.6,-10.0,12.4
H19,-2.648,1.514,2.069,-17.6,11.7,7.0
H20,-1.303,-2.219,-0.143,-33.5,-47.1,18.7
H21,-0.826,-1.082,-1.412,17.6,-26.6,48.8
H22,0.963,-2.444,0.702,14.3,-0.9,-20.1
H23,0.875,-2.957,-2.327,-5.7,-2.7,-1.2
H24,1.340,-4.296,-0.962,-6.5,85.0,-30.3
H25,3.545,-2.879,-0.717,-44.8,14.7,-4.6
H26,3.248,-2.274,-2.296,-30.2,12.7,34.4
H27,1.852,-0.431,-1.425,-10.7,-10.6,10.4
H28,2.624,-0.499,0.094,-19.8,-31.4,0.8